## Geometry (computed, isolated molecules, Å, at the energy minimum)

### CO[C@@H](O)[C@H](O)Cc1ccc(Cl)cc1, C10H13ClO3

27
CO[C@@H](O)[C@H](O)Cc1ccc(Cl)cc1 C10H13ClO3
H -0.5621 1.4597 0.9076
H 1.6921 -1.1386 1.2606
H 2.6405 2.8259 -2.3876
C -0.7688 -1.1475 1.8443
H -1.8303 -1.3221 1.6440
O -0.1252 -2.3637 2.1254
C -0.7091 0.9166 -2.3782
C 1.1333 1.8724 -1.1808
C -0.0781 1.1803 -1.1640
H 0.1872 0.0765 2.9441
C 1.0526 2.0112 -3.5712
C 1.7033 2.2899 -2.3766
H -1.7468 0.5334 -0.0005
C -0.6767 0.7037 0.1303
H -0.6641 -2.4929 4.1254
C -0.1535 1.3269 -3.5853
H -0.1684 -3.9968 3.3133
H -0.0680 -1.3418 -0.1633
C -0.7193 -3.0683 3.2029
H 1.6405 2.0766 -0.2486
Cl 1.7572 2.5293 -5.0672
C -0.0471 -0.5861 0.6271
O 1.2945 -0.3014 1.0030
O -0.7165 -0.2613 2.9224
H -0.6479 1.1242 -4.5236
H -1.7662 -3.2921 2.9826
H -1.6527 0.3860 -2.3862

Rotational constants (GHz): 2.124, 0.205, 0.202

### COC[C@@H](O)[C@H](O)C(=O)O, C5H10O5

20
COC[C@@H](O)[C@H](O)C(=O)O C5H10O5
H -2.0448 0.5964 0.3534
O 1.3235 -1.9683 1.0557
H 0.3064 2.9028 -1.2550
C 0.1231 -2.0739 -1.0111
O -0.3206 1.9046 0.4489
H 1.3711 0.7050 0.5680
H -0.4198 -0.2723 1.8990
H 1.8659 -2.3665 0.3606
H -1.5955 -1.3262 -1.1355
O 1.1178 -2.5327 -1.5099
H -0.6622 -2.5120 0.9092
C -0.4555 -0.3987 0.8152
O -1.8094 -0.3381 0.3678
H 0.4089 0.5465 -0.9223
C 0.2992 3.0148 -0.1678
C 0.3561 0.6979 0.1634
H -0.2741 3.8961 0.1019
H 1.3273 3.1293 0.1835
C 0.0560 -1.7975 0.4893
O -0.9735 -1.8074 -1.7142

Rotational constants (GHz): 2.010, 0.806, 0.770

### COC[C@@H](O)[C@@H](O)C(C)=O, C6H12O4

22
COC[C@@H](O)[C@@H](O)C(C)=O C6H12O4
H 0.5459 1.3491 -2.0535
H 0.5596 -2.4027 0.0440
H -2.0927 -1.5729 -1.3224
O 1.3560 0.9895 -1.6607
H -0.7929 0.8645 1.9181
H 1.3020 -0.4038 1.3545
C 0.2756 -1.3865 -0.2445
H -2.9497 -1.3871 0.2233
H 1.8789 1.6369 0.2103
C -2.0369 -1.7444 -0.2439
O -0.9639 -1.0249 0.3232
H 0.1713 2.3415 1.9826
C 1.1272 1.0026 -0.2735
C -0.6280 1.8310 1.4457
H 0.2276 -1.3361 -1.3385
O -0.9276 1.9539 -0.9217
C -0.2371 1.6131 0.0165
H -1.5392 2.4193 1.4884
O 2.6112 -0.8671 -0.1111
H -1.9306 -2.8168 -0.0596
H 2.7172 -0.6413 -1.0414
C 1.3260 -0.4178 0.2642

Rotational constants (GHz): 1.329, 1.288, 0.875